Conformers (computed, gas phase, atoms numbered as in the SMILES, hydrogens last, ±0.1 kcal/mol):

CCC(=O)/C=C/[C@H](O)CC(=O)O:

conformer	shape	relative energy (kcal/mol)
1	C1-C2-C3-O4 1°; C2-C3-C5-C6 178°; C5-C6-C7-O8 0°; C6-C7-O8-H21 -73°; C6-C7-C9-C10 66°; hydrogen bond O8-H···O11 2.00 Å	0.00
2	C1-C2-C3-O4 2°; C2-C3-C5-C6 0°; C5-C6-C7-O8 -134°; C6-C7-O8-H21 178°; C6-C7-C9-C10 179°; hydrogen bond O8-H···O11 2.08 Å	0.29
3	C1-C2-C3-O4 -60°; C2-C3-C5-C6 180°; C5-C6-C7-O8 1°; C6-C7-O8-H21 176°; C6-C7-C9-C10 -177°; hydrogen bond O8-H···O11 2.08 Å	0.79
4	C1-C2-C3-O4 0°; C2-C3-C5-C6 -172°; C5-C6-C7-O8 -129°; C6-C7-O8-H21 178°; C6-C7-C9-C10 179°; hydrogen bond O8-H···O11 2.09 Å	0.80
5	C1-C2-C3-O4 1°; C2-C3-C5-C6 -174°; C5-C6-C7-O8 -120°; C6-C7-O8-H21 -67°; C6-C7-C9-C10 65°; hydrogen bond O8-H···O11 2.06 Å	1.36

CCC(=O)/C=C\[C@H](O)CC(=O)O:

conformer	shape	relative energy (kcal/mol)
1	C1-C2-C3-O4 2°; C2-C3-C5-C6 167°; C5-C6-C7-O8 -158°; C6-C7-O8-H21 177°; C6-C7-C9-C10 179°; hydrogen bond O8-H···O11 2.09 Å	0.00
2	C1-C2-C3-O4 107°; C2-C3-C5-C6 163°; C5-C6-C7-O8 -157°; C6-C7-O8-H21 176°; C6-C7-C9-C10 179°; hydrogen bond O8-H···O11 2.10 Å	1.01
3	C1-C2-C3-O4 0°; C2-C3-C5-C6 -162°; C5-C6-C7-O8 -65°; C6-C7-O8-H21 65°; C6-C7-C9-C10 57°; hydrogen bond O8-H···O4 1.84 Å; hydrogen bond O12-H···O8 1.79 Å	1.02
4	C1-C2-C3-O4 -2°; C2-C3-C5-C6 -159°; C5-C6-C7-O8 -70°; C6-C7-O8-H21 69°; C6-C7-C9-C10 -64°; hydrogen bond O8-H···O4 1.94 Å	1.37
5	C1-C2-C3-O4 -2°; C2-C3-C5-C6 -162°; C5-C6-C7-O8 -70°; C6-C7-O8-H21 70°; C6-C7-C9-C10 -60°; hydrogen bond O8-H···O4 1.94 Å	2.11

CCC(=O)/C=C/[C@H](O)CN:

conformer	shape	relative energy (kcal/mol)
1	C1-C2-C3-O4 1°; C2-C3-C5-C6 172°; C5-C6-C7-O8 2°; C6-C7-O8-H19 -87°; C6-C7-C9-N10 72°; hydrogen bond O8-H···N10 2.14 Å	0.00
2	C1-C2-C3-O4 1°; C2-C3-C5-C6 -178°; C5-C6-C7-O8 3°; C6-C7-O8-H19 -161°; C6-C7-C9-N10 176°; hydrogen bond O8-H···N10 2.16 Å	0.05
3	C1-C2-C3-O4 106°; C2-C3-C5-C6 171°; C5-C6-C7-O8 2°; C6-C7-O8-H19 -87°; C6-C7-C9-N10 71°; hydrogen bond O8-H···N10 2.15 Å	1.01
4	C1-C2-C3-O4 2°; C2-C3-C5-C6 -174°; C5-C6-C7-O8 -132°; C6-C7-O8-H19 -157°; C6-C7-C9-N10 171°; hydrogen bond O8-H···N10 2.13 Å	1.48
5	C1-C2-C3-O4 1°; C2-C3-C5-C6 -173°; C5-C6-C7-O8 -124°; C6-C7-O8-H19 -85°; C6-C7-C9-N10 69°; hydrogen bond O8-H···N10 2.17 Å	1.94

CCC(=O)/C=C/[C@H](O)Cl:

conformer	shape	relative energy (kcal/mol)
1	C1-C2-C3-O4 -2°; C2-C3-C5-C6 -177°; C5-C6-C7-O8 1°; C6-C7-O8-H18 179°	0.00
2	C1-C2-C3-O4 0°; C2-C3-C5-C6 1°; C5-C6-C7-O8 -129°; C6-C7-O8-H18 -179°	0.19
3	C1-C2-C3-O4 1°; C2-C3-C5-C6 -1°; C5-C6-C7-O8 -1°; C6-C7-O8-H18 178°	0.31
4	C1-C2-C3-O4 0°; C2-C3-C5-C6 179°; C5-C6-C7-O8 -123°; C6-C7-O8-H18 -55°	0.76
5	C1-C2-C3-O4 95°; C2-C3-C5-C6 -2°; C5-C6-C7-O8 -129°; C6-C7-O8-H18 -180°	1.24

CCC(=O)/C=C/[C@H](O)OC(C)=O:

conformer	shape	relative energy (kcal/mol)
1	C1-C2-C3-O4 1°; C2-C3-C5-C6 2°; C5-C6-C7-O8 -9°; C6-C7-O8-H21 170°; C6-C7-O9-C10 -173°; hydrogen bond O8-H···O12 2.17 Å	0.00
2	C1-C2-C3-O4 -95°; C2-C3-C5-C6 3°; C5-C6-C7-O8 -11°; C6-C7-O8-H21 171°; C6-C7-O9-C10 -173°; hydrogen bond O8-H···O12 2.16 Å	1.08
3	C1-C2-C3-O4 -94°; C2-C3-C5-C6 2°; C5-C6-C7-O8 -128°; C6-C7-O8-H21 173°; C6-C7-O9-C10 -175°; hydrogen bond O8-H···O12 2.16 Å	1.11
4	C1-C2-C3-O4 106°; C2-C3-C5-C6 -179°; C5-C6-C7-O8 -124°; C6-C7-O8-H21 173°; C6-C7-O9-C10 -176°; hydrogen bond O8-H···O12 2.15 Å	1.85
5	C1-C2-C3-O4 0°; C2-C3-C5-C6 -174°; C5-C6-C7-O8 -115°; C6-C7-O8-H21 -58°; C6-C7-O9-C10 71°; hydrogen bond O8-H···O12 2.05 Å	2.18

CCC(=O)/C=C/[C@H](O)Oc1ccccc1:

conformer	shape	relative energy (kcal/mol)
1	C1-C2-C3-O4 1°; C2-C3-C5-C6 1°; C5-C6-C7-O8 -14°; C6-C7-O8-H24 -58°; C6-C7-O9-C10 -162°	0.00
2	C1-C2-C3-O4 0°; C2-C3-C5-C6 -2°; C5-C6-C7-O8 125°; C6-C7-O8-H24 -58°; C6-C7-O9-C10 -161°	0.13
3	C1-C2-C3-O4 1°; C2-C3-C5-C6 179°; C5-C6-C7-O8 -14°; C6-C7-O8-H24 -60°; C6-C7-O9-C10 -160°	0.23
4	C1-C2-C3-O4 0°; C2-C3-C5-C6 177°; C5-C6-C7-O8 -111°; C6-C7-O8-H24 -56°; C6-C7-O9-C10 -162°	0.74
5	C1-C2-C3-O4 97°; C2-C3-C5-C6 -3°; C5-C6-C7-O8 -12°; C6-C7-O8-H24 -58°; C6-C7-O9-C10 -162°	1.04